Calculated positions (Å) and forces (eV/Å, ±0.009), distorted molecules. Atoms in the order of the SMILES, hydrogens last

C=C(c1ccc(C#N)cc1)C1CC1

Energy above the relaxed shape: 2.089 eV

24
positions, forces
C 1.065 -1.960 0.935 -3.808 3.186 -2.116
C -0.074 -0.996 0.340 10.019 -7.917 4.379
C 0.472 0.074 -0.305 -0.914 3.270 -1.759
C 1.649 0.149 -1.059 0.313 -0.231 0.030
C 1.990 1.305 -1.740 0.004 -0.112 0.180
C 1.147 2.416 -1.688 -0.047 0.107 -0.017
C 1.493 3.614 -2.394 -0.014 -0.049 0.008
N 1.776 4.583 -2.962 0.008 0.034 -0.019
C -0.039 2.353 -0.957 -0.122 0.092 0.132
C -0.371 1.190 -0.279 0.162 1.099 -0.547
C -1.337 -1.418 0.617 -4.522 0.327 -0.466
C -1.855 -2.402 1.620 0.534 0.038 0.129
C -2.032 -0.934 1.870 -0.597 0.006 0.225
H 2.114 -1.712 0.852 -0.095 0.204 -0.023
H 0.814 -2.876 1.449 -0.173 0.074 -0.051
H 2.291 -0.717 -1.129 -0.049 -0.037 -0.057
H 2.899 1.350 -2.323 -0.020 -0.031 0.019
H -0.692 3.214 -0.923 0.017 0.016 -0.015
H -1.288 1.149 0.291 -0.022 -0.007 -0.029
H -1.919 -1.319 -0.292 -0.728 -0.109 0.117
H -1.145 -2.929 2.238 -0.039 0.019 0.018
H -2.725 -2.977 1.341 0.049 0.048 -0.114
H -1.405 -0.485 2.626 0.068 -0.006 -0.074
H -3.021 -0.510 1.774 -0.023 -0.020 0.051

Bond to hydrogen, length, relaxed length, force on H away from its neighbour:
C1–H14 1.081 1.081 -0.044
C1–H15 1.080 1.080 -0.047
C4–H16 1.080 1.080 0.004
C5–H17 1.081 1.081 -0.028
C9–H18 1.081 1.081 0.002
C10–H19 1.080 1.080 0.004
C11–H20 1.084 1.084 0.283
C12–H21 1.079 1.079 -0.025
C12–H22 1.080 1.080 -0.036
C13–H23 1.080 1.080 -0.015
C13–H24 1.080 1.080 0.009

O=C(Cc1ccc(F)cc1)[C@@H](O)Cl

Energy above the relaxed shape: 0.450 eV

21
positions, forces
O 0.761 -3.045 -0.391 1.392 -3.745 1.119
C 0.287 -2.010 -0.637 -1.643 3.717 -0.793
C -0.872 -1.395 0.107 -0.444 0.630 -0.364
C -0.623 0.053 0.509 1.682 -2.187 2.557
C -1.107 1.097 -0.169 -1.634 1.067 -1.779
C -0.850 2.402 0.210 0.090 0.295 0.094
C -0.052 2.612 1.304 0.865 0.365 0.674
F 0.244 3.854 1.693 -0.170 0.663 -0.149
C 0.542 1.608 2.049 -1.626 -2.386 -1.304
C 0.186 0.296 1.663 0.551 -0.122 -0.465
C 0.912 -1.232 -1.791 -1.116 0.109 -0.063
O 2.015 -1.832 -2.195 1.648 1.735 -1.336
Cl -0.379 -1.291 -3.099 -0.151 0.153 0.028
H -1.076 -2.050 0.931 0.014 -0.123 0.679
H -1.777 -1.416 -0.506 0.230 -0.104 -0.259
H -1.773 0.902 -1.014 0.310 0.202 0.137
H -1.248 3.242 -0.325 -0.114 0.175 -0.106
H 1.146 1.733 2.901 0.596 0.601 0.707
H 0.623 -0.582 2.181 -0.389 0.754 -0.224
H 1.075 -0.189 -1.602 -0.052 0.459 0.066
H 2.003 -2.702 -1.877 -0.040 -2.260 0.782

Bond to hydrogen, length, relaxed length, force on H away from its neighbour:
C3–H14 1.072 1.087 0.594
C3–H15 1.093 1.091 -0.043
C5–H16 1.093 1.082 -0.331
C6–H17 1.072 1.080 0.232
C9–H18 1.052 1.078 0.986
C10–H19 1.109 1.082 -0.855
C11–H20 1.072 1.084 0.450
O12–H21 0.926 0.971 2.391